Geometry (computed, gas phase, Å, at the energy minimum)

38
C15H18ClN3S
H -1.3495 2.0162 -0.6582
C -3.3157 0.0843 -0.2355
H -3.1671 -1.3509 -1.8206
C -1.9048 1.6966 -1.5445
C 0.5558 -1.5482 0.2835
H 0.5630 -0.7637 -4.1254
C -0.2587 -0.5794 -0.1493
C -3.3236 1.3087 -1.1426
C 1.9432 1.1541 1.7898
Cl 2.6664 3.6584 2.4310
H -3.8103 2.1506 -0.6492
H -2.8090 0.3268 0.7026
H -1.9148 2.5469 -2.2279
C 2.7660 -0.6937 3.0944
N 2.6777 -2.0512 3.0654
H 1.4089 1.5955 0.9633
C 3.4549 0.1974 3.9210
H -2.5895 -1.9576 -0.2741
H 4.0566 -0.1329 4.7578
C 1.9833 -0.2249 2.0284
C 2.6669 1.9401 2.6645
H -3.9060 1.0857 -2.0415
N 3.3921 1.5002 3.7006
C -2.6083 -1.0788 -0.9198
H -1.6878 0.2880 -3.1445
H 0.5699 -2.5132 -0.2114
C -1.1665 -0.7323 -1.3321
N 1.8943 -2.4860 2.0577
H 3.1087 -2.7226 3.6715
H 2.1547 -0.0694 -3.7896
H -4.3352 -0.2036 0.0231
C 1.2069 -0.3624 -3.3448
H -0.7890 -1.5657 -1.9295
C 1.4489 -1.4104 1.4226
H -0.2879 0.3617 0.3858
H 1.3915 -1.1187 -2.5844
C -1.1739 0.5304 -2.2090
S 0.4881 1.1236 -2.6291

Structure: CS[C@@H]1CCCC[C@@H]1/C=C/c1n[nH]c2cnc(Cl)cc12

38
C15H18ClN3S
H -1.9187 -3.4491 2.9089
H -0.3358 -2.2834 4.4616
C 0.5933 -1.0706 2.9402
H -0.0403 -0.2015 3.1466
N -1.0135 4.7290 -3.3610
C -0.3120 1.1623 -1.3139
C -0.7388 2.3379 -3.6253
C -0.4250 -1.2754 0.6538
N -0.2191 1.6537 -0.0825
H -0.0070 -0.4323 -2.7105
C -0.1297 -2.3345 3.3918
H 2.6414 -1.1220 -0.9384
C -1.4236 -2.5248 2.6079
H -0.3592 3.5436 0.6543
H -0.7140 1.4918 -4.2945
C -0.1944 -1.2990 -0.8251
H -0.5462 -3.4082 0.8489
H -2.1094 -1.7053 2.8443
H 1.3381 -0.1440 1.1451
H 3.6397 -0.6048 0.4443
H -0.0398 -2.2783 -1.2651
C -0.8476 4.6321 -2.0527
C -0.1590 -0.2447 -1.6541
H -0.8995 5.5487 -1.4798
H 1.5255 -0.9399 3.4900
H 3.9834 -2.1367 -0.3762
H -1.0390 -0.4030 0.8977
C -0.6151 3.3867 -1.4614
C -0.5584 2.2255 -2.2430
Cl -1.1838 3.8394 -5.8061
N -0.4103 2.9866 -0.1774
C 0.8852 -1.0900 1.4414
C -1.1581 -2.5384 1.1068
H -2.0946 -2.6307 0.5533
C -0.9569 3.6146 -4.1024
S 2.1258 -2.3795 1.0595
H 0.5229 -3.1988 3.2368
C 3.1936 -1.4572 -0.0638

Structure: CS[C@@H]1CCCC[C@@H]1/C=C\c1n[nH]c2cnc(Cl)cc12